Computed conformers (isolated molecules, atoms numbered as in the SMILES, hydrogens last, machine-learned potential, ±0.1 kcal/mol):

**CC(=O)Oc1cc(S)on1**

| conformer | shape | relative energy (kcal/mol) |
| --- | --- | --- |
| 1 | C1-C2-O4-C5 180°; C2-O4-C5-C6 0°; C6-C7-S8-H15 -179° | 0.00 |
| 2 | C1-C2-O4-C5 178°; C2-O4-C5-C6 -11°; C6-C7-S8-H15 1° | 0.58 |
| 3 | C1-C2-O4-C5 12°; C2-O4-C5-C6 -130°; C6-C7-S8-H15 -176° | 3.70 |

**CC(=O)Oc1cc([N+](=O)[O-])no1**

| conformer | shape | relative energy (kcal/mol) |
| --- | --- | --- |
| 1 | C1-C2-O4-C5 -179°; C2-O4-C5-C6 -1°; C6-C7-N8-O9 1° | 0.00 |
| 2 | C1-C2-O4-C5 -177°; C2-O4-C5-C6 -102°; C6-C7-N8-O9 -180° | 1.34 |
| 3 | C1-C2-O4-C5 -6°; C2-O4-C5-C6 115°; C6-C7-N8-O9 1° | 4.98 |

**CC(=O)c1cc(C2CC2)on1**

| conformer | shape | relative energy (kcal/mol) |
| --- | --- | --- |
| 1 | C1-C2-C4-C5 -180°; C5-C6-C7-C8 6° | 0.00 |
| 2 | C1-C2-C4-C5 180°; C5-C6-C7-C8 -34° | 0.04 |
| 3 | C1-C2-C4-C5 0°; C5-C6-C7-C8 -79° | 5.18 |

**CC(=O)c1cc(CN)no1**

| conformer | shape | relative energy (kcal/mol) |
| --- | --- | --- |
| 1 | C1-C2-C4-C5 -179°; C5-C6-C7-N8 49°; C6-C7-N8-H17 69° | 0.00 |
| 2 | C1-C2-C4-C5 -179°; C5-C6-C7-N8 70°; C6-C7-N8-H17 58° | 0.30 |
| 3 | C1-C2-C4-C5 -1°; C5-C6-C7-N8 -47°; C6-C7-N8-H17 -70° | 1.85 |
| 4 | C1-C2-C4-C5 -1°; C5-C6-C7-N8 -69°; C6-C7-N8-H17 60° | 2.68 |
| 5 | C1-C2-C4-C5 0°; C5-C6-C7-N8 -117°; C6-C7-N8-H17 -58° | 3.26 |

**CC(=O)c1cc(CO)no1**

| conformer | shape | relative energy (kcal/mol) |
| --- | --- | --- |
| 1 | C1-C2-C4-C5 -178°; C5-C6-C7-O8 60°; C6-C7-O8-H17 64° | 0.00 |
| 2 | C1-C2-C4-C5 180°; C5-C6-C7-O8 0°; C6-C7-O8-H17 -179° | 1.17 |
| 3 | C1-C2-C4-C5 -1°; C5-C6-C7-O8 -57°; C6-C7-O8-H17 -66° | 1.92 |
| 4 | C1-C2-C4-C5 0°; C5-C6-C7-O8 1°; C6-C7-O8-H17 180° | 2.94 |

**CC(=O)c1cc(Cl)on1**

| conformer | shape | relative energy (kcal/mol) |
| --- | --- | --- |
| 1 | C1-C2-C4-C5 180° | 0.00 |
| 2 | C1-C2-C4-C5 0° | 5.04 |